# Bond dissociation enthalpy by substituent (computed, isolated molecules, 298.15 K, machine-learned potential, ±0.5 kcal/mol)

{"substituent": "amino", "molecule": "CN(C)CCc1cccc(N)c1", "product": "[CH2]N(C)C + [CH2]c1cccc(N)c1", "bond_dissociation_enthalpy_kcal_per_mol": 69.0}
{"substituent": "bromo", "molecule": "CN(C)CCc1cccc(Br)c1", "product": "[CH2]N(C)C + [CH2]c1cccc(Br)c1", "bond_dissociation_enthalpy_kcal_per_mol": 69.2}
{"substituent": "ethynyl", "molecule": "C#Cc1cccc(CCN(C)C)c1", "product": "C#Cc1cccc([CH2])c1 + [CH2]N(C)C", "bond_dissociation_enthalpy_kcal_per_mol": 69.3}
{"substituent": "formyl", "molecule": "CN(C)CCc1cccc(C=O)c1", "product": "[CH2]N(C)C + [CH2]c1cccc(C=O)c1", "bond_dissociation_enthalpy_kcal_per_mol": 69.3}
{"substituent": "cyano", "molecule": "CN(C)CCc1cccc(C#N)c1", "product": "[CH2]N(C)C + [CH2]c1cccc(C#N)c1", "bond_dissociation_enthalpy_kcal_per_mol": 69.6}